# Electron affinities of radicals, computed (isolated molecules, 298.15 K, machine-learned potential, ±2 kJ/mol)

radical,anion,electron affinity (kJ/mol)
CC(C)N1CC[C](C#N)CC1,CC(C)N1CC[C-](C#N)CC1,122.2
Cc1nnccc1NC[NH],Cc1nnccc1NC[NH-],177.0
CC(F)[CH]C(N)=O,CC(F)[CH-]C(N)=O,188.2
COc1ccc(CC(=O)[CH]Br)cc1,COc1ccc(CC(=O)[CH-]Br)cc1,216.7
COc1ccc([CH]C(=O)CBr)cc1,COc1ccc([CH-]C(=O)CBr)cc1,217.9
CC(C)(C)[C](CO)C(=O)NC[N+](=O)[O-],CC(C)(C)[C-](CO)C(=O)NC[N+](=O)[O-],222.7
C#CCN(C)C(=O)CS([CH2])(=O)=O,C#CCN(C)C(=O)CS([CH2-])(=O)=O,241.6
C=C(C)C(=O)C(=O)[CH]Cl,C=C(C)C(=O)C(=O)[CH-]Cl,244.0
C#Cc1cc(OC([CH2])=O)ccn1,C#Cc1cc(OC([CH2-])=O)ccn1,250.5
Cc1nnccc1[N]CN,Cc1nnccc1[N-]CN,254.9
[S]c1ccnc(C2CC2)n1,[S-]c1ccnc(C2CC2)n1,296.9
C#CCN(C)C(=O)[CH]S(C)(=O)=O,C#CCN(C)C(=O)[CH-]S(C)(=O)=O,297.7
CC(F)CC([NH])=O,CC(F)CC([NH-])=O,299.8
[C]#Cc1cc(OC(C)=O)ccn1,[C-]#Cc1cc(OC(C)=O)ccn1,337.7
[C]#CCN(C)C(=O)CS(C)(=O)=O,[C-]#CCN(C)C(=O)CS(C)(=O)=O,355.0
CC(C)(C)C(CO)C(=O)[N]C[N+](=O)[O-],CC(C)(C)C(CO)C(=O)[N-]C[N+](=O)[O-],382.1